**Bond dissociation enthalpy by substituent, computed (gas phase, 298.15 K, ±2 kJ/mol)**

substituent: molecule | product | bond dissociation enthalpy (kJ/mol)
methoxycarbonyl: COC(=O)c1cc(S)ccn1 | COC(=O)c1cc(S)[c]cn1 + [H] | 476.5
cyclopropyl: Sc1ccnc(C2CC2)c1 | Sc1[c]cnc(C2CC2)c1 + [H] | 476.9
carbamoyl: NC(=O)c1cc(S)ccn1 | NC(=O)c1cc(S)[c]cn1 + [H] | 478.3
mercapto: Sc1ccnc(S)c1 | Sc1[c]cnc(S)c1 + [H] | 478.6
bromo: Sc1ccnc(Br)c1 | Sc1[c]cnc(Br)c1 + [H] | 478.6
acetoxy: CC(=O)Oc1cc(S)ccn1 | CC(=O)Oc1cc(S)[c]cn1 + [H] | 479.0
carboxy: O=C(O)c1cc(S)ccn1 | O=C(O)c1cc(S)[c]cn1 + [H] | 479.6
nitro: O=[N+]([O-])c1cc(S)ccn1 | O=[N+]([O-])c1cc(S)[c]cn1 + [H] | 479.7
dimethylamino: CN(C)c1cc(S)ccn1 | CN(C)c1cc(S)[c]cn1 + [H] | 480.4
hydroxy: Oc1cc(S)ccn1 | Oc1cc(S)[c]cn1 + [H] | 481.5
acetamido: CC(=O)Nc1cc(S)ccn1 | CC(=O)Nc1cc(S)[c]cn1 + [H] | 481.5
fluoro: Fc1cc(S)ccn1 | Fc1cc(S)[c]cn1 + [H] | 483.1

ethynyl: C#CC(C)CCC(C)C | C#C[CH]C + [CH2]CC(C)C | 324.2
formyl: CC(C)CCC(C)C=O | [CH2]CC(C)C + C[CH]C=O | 327.0
dimethylamino: CC(C)CCC(C)N(C)C | [CH2]CC(C)C + C[CH]N(C)C | 335.5
methylthio: CSC(C)CCC(C)C | C[CH]SC + [CH2]CC(C)C | 341.6
acetamido: CC(=O)NC(C)CCC(C)C | C[CH]NC(C)=O + [CH2]CC(C)C | 349.4
tert-butyl: CC(C)CCC(C)C(C)(C)C | [CH2]CC(C)C + C[CH]C(C)(C)C | 355.3
isopropyl: CC(C)CCC(C)C(C)C | [CH2]CC(C)C + C[CH]C(C)C | 359.8
ethyl: CCC(C)CCC(C)C | C[CH]CC + [CH2]CC(C)C | 362.2
methyl: CC(C)CCC(C)C | C[CH]C + [CH2]CC(C)C | 364.2
nitro: CC(C)CCC(C)[N+](=O)[O-] | [CH2]CC(C)C + C[CH][N+](=O)[O-] | 364.7
chloro: CC(C)CCC(C)Cl | [CH2]CC(C)C + C[CH]Cl | 368.2
methylsulfonyl: CC(C)CCC(C)S(C)(=O)=O | [CH2]CC(C)C + C[CH]S(C)(=O)=O | 374.2

methoxycarbonyl: COC(=O)c1cccnc1Cl | COC(=O)c1cc[c]nc1Cl + [H] | 453.1
phenyl: Clc1ncccc1-c1ccccc1 | Clc1n[c]ccc1-c1ccccc1 + [H] | 453.5
tert-butyl: CC(C)(C)c1cccnc1Cl | CC(C)(C)c1cc[c]nc1Cl + [H] | 453.6
ethyl: CCc1cccnc1Cl | CCc1cc[c]nc1Cl + [H] | 453.9
formyl: O=Cc1cccnc1Cl | O=Cc1cc[c]nc1Cl + [H] | 454.0
vinyl: C=Cc1cccnc1Cl | C=Cc1cc[c]nc1Cl + [H] | 454.1
cyclopropyl: Clc1ncccc1C1CC1 | Clc1n[c]ccc1C1CC1 + [H] | 454.2
cyano: N#Cc1cccnc1Cl | N#Cc1cc[c]nc1Cl + [H] | 455.4
bromo: Clc1ncccc1Br | Clc1n[c]ccc1Br + [H] | 455.4
nitro: O=[N+]([O-])c1cccnc1Cl | O=[N+]([O-])c1cc[c]nc1Cl + [H] | 455.9
acetoxy: CC(=O)Oc1cccnc1Cl | CC(=O)Oc1cc[c]nc1Cl + [H] | 456.4
hydroxy: Oc1cccnc1Cl | Oc1cc[c]nc1Cl + [H] | 458.7